**Bond dissociation enthalpy by substituent (computed, isolated molecules, 298.15 K, ±2 kJ/mol)**

substituent: molecule; product; bond dissociation enthalpy (kJ/mol)
dimethylamino: CN(C)c1ccc2ccc(C(F)(F)F)nc2c1; CN(C)c1[c]cc2ccc(C(F)(F)F)nc2c1 + [H]; 465
tert-butyl: CC(C)(C)c1ccc2ccc(C(F)(F)F)nc2c1; CC(C)(C)c1[c]cc2ccc(C(F)(F)F)nc2c1 + [H]; 467
isopropyl: CC(C)c1ccc2ccc(C(F)(F)F)nc2c1; CC(C)c1[c]cc2ccc(C(F)(F)F)nc2c1 + [H]; 469
cyclopropyl: FC(F)(F)c1ccc2ccc(C3CC3)cc2n1; FC(F)(F)c1ccc2c[c]c(C3CC3)cc2n1 + [H]; 470
vinyl: C=Cc1ccc2ccc(C(F)(F)F)nc2c1; C=Cc1[c]cc2ccc(C(F)(F)F)nc2c1 + [H]; 471
carbamoyl: NC(=O)c1ccc2ccc(C(F)(F)F)nc2c1; NC(=O)c1[c]cc2ccc(C(F)(F)F)nc2c1 + [H]; 471
ethyl: CCc1ccc2ccc(C(F)(F)F)nc2c1; CCc1[c]cc2ccc(C(F)(F)F)nc2c1 + [H]; 472
methyl: Cc1ccc2ccc(C(F)(F)F)nc2c1; Cc1[c]cc2ccc(C(F)(F)F)nc2c1 + [H]; 472
H: FC(F)(F)c1ccc2ccccc2n1; FC(F)(F)c1ccc2c[c]ccc2n1 + [H]; 474
acetamido: CC(=O)Nc1ccc2ccc(C(F)(F)F)nc2c1; CC(=O)Nc1[c]cc2ccc(C(F)(F)F)nc2c1 + [H]; 474
amino: Nc1ccc2ccc(C(F)(F)F)nc2c1; Nc1[c]cc2ccc(C(F)(F)F)nc2c1 + [H]; 475
aminomethyl: NCc1ccc2ccc(C(F)(F)F)nc2c1; NCc1[c]cc2ccc(C(F)(F)F)nc2c1 + [H]; 475
mercapto: FC(F)(F)c1ccc2ccc(S)cc2n1; FC(F)(F)c1ccc2c[c]c(S)cc2n1 + [H]; 475
methylthio: CSc1ccc2ccc(C(F)(F)F)nc2c1; CSc1[c]cc2ccc(C(F)(F)F)nc2c1 + [H]; 476
acetyl: CC(=O)c1ccc2ccc(C(F)(F)F)nc2c1; CC(=O)c1[c]cc2ccc(C(F)(F)F)nc2c1 + [H]; 476
hydroxymethyl: OCc1ccc2ccc(C(F)(F)F)nc2c1; OCc1[c]cc2ccc(C(F)(F)F)nc2c1 + [H]; 477
acetoxy: CC(=O)Oc1ccc2ccc(C(F)(F)F)nc2c1; CC(=O)Oc1[c]cc2ccc(C(F)(F)F)nc2c1 + [H]; 477
ethynyl: C#Cc1ccc2ccc(C(F)(F)F)nc2c1; C#Cc1[c]cc2ccc(C(F)(F)F)nc2c1 + [H]; 479
bromo: FC(F)(F)c1ccc2ccc(Br)cc2n1; FC(F)(F)c1ccc2c[c]c(Br)cc2n1 + [H]; 479
hydroxy: Oc1ccc2ccc(C(F)(F)F)nc2c1; Oc1[c]cc2ccc(C(F)(F)F)nc2c1 + [H]; 479
trifluoromethyl: FC(F)(F)c1ccc2ccc(C(F)(F)F)nc2c1; FC(F)(F)c1[c]cc2ccc(C(F)(F)F)nc2c1 + [H]; 480
methoxycarbonyl: COC(=O)c1ccc2ccc(C(F)(F)F)nc2c1; COC(=O)c1[c]cc2ccc(C(F)(F)F)nc2c1 + [H]; 480
methoxy: COc1ccc2ccc(C(F)(F)F)nc2c1; COc1[c]cc2ccc(C(F)(F)F)nc2c1 + [H]; 480
methylsulfonyl: CS(=O)(=O)c1ccc2ccc(C(F)(F)F)nc2c1; CS(=O)(=O)c1[c]cc2ccc(C(F)(F)F)nc2c1 + [H]; 481
carboxy: O=C(O)c1ccc2ccc(C(F)(F)F)nc2c1; O=C(O)c1[c]cc2ccc(C(F)(F)F)nc2c1 + [H]; 481
chloro: FC(F)(F)c1ccc2ccc(Cl)cc2n1; FC(F)(F)c1ccc2c[c]c(Cl)cc2n1 + [H]; 481
cyano: N#Cc1ccc2ccc(C(F)(F)F)nc2c1; N#Cc1[c]cc2ccc(C(F)(F)F)nc2c1 + [H]; 481
formyl: O=Cc1ccc2ccc(C(F)(F)F)nc2c1; O=Cc1[c]cc2ccc(C(F)(F)F)nc2c1 + [H]; 482
fluoro: Fc1ccc2ccc(C(F)(F)F)nc2c1; Fc1[c]cc2ccc(C(F)(F)F)nc2c1 + [H]; 484
nitro: O=[N+]([O-])c1ccc2ccc(C(F)(F)F)nc2c1; O=[N+]([O-])c1[c]cc2ccc(C(F)(F)F)nc2c1 + [H]; 485

silyl: O=CN(C[SiH3])CCC(=O)O; O=C[N]C[SiH3] + [CH2]CC(=O)O; 371
methylsulfinyl: CS(=O)CN(C=O)CCC(=O)O; CS(=O)C[N]C=O + [CH2]CC(=O)O; 391
2-hydroxyethyl: O=CN(CCCO)CCC(=O)O; O=C[N]CCCO + [CH2]CC(=O)O; 391
trifluoromethyl: O=CN(CCC(=O)O)CC(F)(F)F; O=C[N]CC(F)(F)F + [CH2]CC(=O)O; 395
H: CN(C=O)CCC(=O)O; C[N]C=O + [CH2]CC(=O)O; 395
carbamoyl: NC(=O)CN(C=O)CCC(=O)O; NC(=O)C[N]C=O + [CH2]CC(=O)O; 401
4-chlorophenyl: O=CN(CCC(=O)O)Cc1ccc(Cl)cc1; O=C[N]Cc1ccc(Cl)cc1 + [CH2]CC(=O)O; 401

tert-butyl: CC(=O)CC(O)CC(C)(C)C; CC(=O)C[CH]CC(C)(C)C + [OH]; 402
acetyl: CC(=O)CC(O)CC(C)=O; CC(=O)C[CH]CC(C)=O + [OH]; 407
hydroxymethyl: CC(=O)CC(O)CCO; CC(=O)C[CH]CCO + [OH]; 407
mercapto: CC(=O)CC(O)CS; CC(=O)C[CH]CS + [OH]; 410
H: CC(=O)CC(C)O; C[CH]CC(C)=O + [OH]; 410
cyano: CC(=O)CC(O)CC#N; CC(=O)C[CH]CC#N + [OH]; 412
vinyl: C=CCC(O)CC(C)=O; C=CC[CH]CC(C)=O + [OH]; 412